## Isomers (computed, gas phase, 298.15 K)

### C4H8N2O3 (±0.8 kJ/mol)

isomer	enthalpy above the lowest of these (kJ/mol)
N[C@H](N[C@@H]1CO1)C(=O)O	0
N[C@H](N[C@H]1CO1)C(=O)O	2

### C18H31N3O2Si (±1.4 kJ/mol)

isomer	enthalpy above the lowest of these (kJ/mol)
COC[C@H]1C[C@H](N(C)c2cnccc2/C=N/O)CC[C@@H]1[Si](C)(C)C	0
COC[C@H]1C[C@H](N(C)c2cnccc2/C=N\O)CC[C@H]1[Si](C)(C)C	3
COC[C@H]1C[C@H](N(C)c2cnccc2/C=N/O)CC[C@H]1[Si](C)(C)C	22

### C7H11F3O2S (±2 kJ/mol)

isomer	enthalpy above the lowest of these (kJ/mol)
CC(=O)OCC[C@H](CS)C(F)(F)F	0
CSC[C@H](C)OC(=O)CC(F)(F)F	8
CC(C)CC(=O)SCOC(F)(F)F	38
CC(C)CC(=S)OCOC(F)(F)F	80

### C12H18N4O6S (±1.4 kJ/mol)

isomer	enthalpy above the lowest of these (kJ/mol)
C=C[C@H]1SCNC[C@@]1(OCCC(=O)O)[C@H](NO)Oc1nnco1	0
C=C[C@H]1SCNC[C@@]1(OCCC(=O)O)[C@@H](NO)Oc1nnco1	1
C=C[C@H]1SCNC[C@]1(OCCC(=O)O)[C@H](NO)Oc1nnco1	4
C=C[C@H]1SCNC[C@]1(OCCC(=O)O)[C@@H](NO)Oc1nnco1	14

### C5H11NO3 (±1.7 kJ/mol)

isomer	enthalpy above the lowest of these (kJ/mol)
CCCOC(=O)NCO	0
CCOC(=O)NCCO	13
CCNC(=O)OCCO	14
CCCOC(=O)OCN	18
CCOC(=O)OCCN	36
CCOC(=O)NCOC	45
COC(=O)OCN(C)C	77
CC(=O)COCOCN	136

### C8H16N4Si (±2 kJ/mol)

isomer	enthalpy above the lowest of these (kJ/mol)
C[Si](C)(C)c1ccnnc1CNN	0
CN(C)C[Si](C)(C)c1cnncn1	6